**Conformers (computed, isolated molecules, atoms numbered as in the SMILES, hydrogens last, from a machine-learned potential, ±0.4 kJ/mol)**

**NN[C@]1(/C=N/O)CN[C@@H]2CNCC[C@@H]21**

| conformer | shape | relative energy (kJ/mol) |
| --- | --- | --- |
| 1 | H15-N1-N2-C3 -158°; N1-N2-C3-C4 -60°; N2-C3-C4-N5 -16°; C4-N5-O6-H19 180°; N8 on C9 axial; C3 on C14 equatorial | 0.0 |
| 2 | H15-N1-N2-C3 39°; N1-N2-C3-C4 -54°; N2-C3-C4-N5 -17°; C4-N5-O6-H19 180°; N8 on C9 axial; C3 on C14 equatorial | 6.5 |
| 3 | H15-N1-N2-C3 -156°; N1-N2-C3-C4 64°; N2-C3-C4-N5 -145°; C4-N5-O6-H19 -178°; N8 on C9 axial; C3 on C14 equatorial | 10.9 |
| 4 | H15-N1-N2-C3 -155°; N1-N2-C3-C4 62°; N2-C3-C4-N5 -150°; C4-N5-O6-H19 -178° | 15.0 |

**NN[C@]1(/C=N\O)CN[C@H]2CNCC[C@H]21**

| conformer | shape | relative energy (kJ/mol) |
| --- | --- | --- |
| 1 | H15-N1-N2-C3 -87°; N1-N2-C3-C4 50°; N2-C3-C4-N5 57°; C4-N5-O6-H19 179°; N8 on C9 axial; C3 on C14 equatorial; hydrogen bond N2-H···O6 2.25 Å | 0.0 |
| 2 | H15-N1-N2-C3 83°; N1-N2-C3-C4 -65°; N2-C3-C4-N5 -38°; C4-N5-O6-H19 11°; N8 on C9 axial; C3 on C14 equatorial | 17.2 |
| 3 | H15-N1-N2-C3 85°; N1-N2-C3-C4 -62°; N2-C3-C4-N5 -73°; C4-N5-O6-H19 -180°; N8 on C9 axial; C3 on C14 equatorial | 24.5 |
| 4 | H15-N1-N2-C3 36°; N1-N2-C3-C4 61°; N2-C3-C4-N5 43°; C4-N5-O6-H19 -14° | 27.6 |

**CC(=O)Nc1cc(C=O)no1**

| conformer | shape | relative energy (kJ/mol) |
| --- | --- | --- |
| 1 | C1-C2-N4-C5 -179°; C2-N4-C5-C6 0°; C6-C7-C8-O9 0° | 0.0 |
| 2 | C1-C2-N4-C5 0°; C2-N4-C5-C6 0°; C6-C7-C8-O9 0° | 9.2 |
| 3 | C1-C2-N4-C5 1°; C2-N4-C5-C6 178°; C6-C7-C8-O9 0° | 13.6 |
| 4 | C1-C2-N4-C5 180°; C2-N4-C5-C6 0°; C6-C7-C8-O9 179° | 16.2 |
| 5 | C1-C2-N4-C5 -178°; C2-N4-C5-C6 179°; C6-C7-C8-O9 0° | 23.7 |